**Bond lengths and angles, calculated (isolated molecules, atoms numbered as in the SMILES, hydrogens last)**

O=C[C@@H]1C(=O)N[C@@H]1C(F)F

bond: length (Å)
- O1=C2: 1.206
- C2-C3: 1.501
- C3-C4: 1.559
- C4=O5: 1.196
- C4-N6: 1.368
- N6-C7: 1.462
- C7-C8: 1.508
- C8-F9: 1.353
- C8-F10: 1.365
- C7-C3: 1.548

angle: value (degrees)
- O1-C2-C3: 125.1
- C2-C3-C4: 112.3
- C2-C3-C7: 121.5
- C4-C3-C7: 85.1
- C3-C4-O5: 135.2
- C3-C4-N6: 90.8
- O5-C4-N6: 133.9
- C4-N6-C7: 95.8
- N6-C7-C8: 113.7
- N6-C7-C3: 87.9
- C8-C7-C3: 120.9
- C7-C8-F9: 108.8
- C7-C8-F10: 107.1
- F9-C8-F10: 107.3

O=C[C@@H]1C(=O)N[C@H]1C(F)F

bond: length (Å)
- O1=C2: 1.206
- C2-C3: 1.500
- C3-C4: 1.557
- C4=O5: 1.197
- C4-N6: 1.365
- N6-C7: 1.459
- C7-C8: 1.507
- C8-F9: 1.359
- C8-F10: 1.356
- C7-C3: 1.540

angle: value (degrees)
- O1-C2-C3: 123.7
- C2-C3-C4: 113.9
- C2-C3-C7: 116.8
- C4-C3-C7: 85.4
- C3-C4-O5: 135.2
- C3-C4-N6: 90.6
- O5-C4-N6: 134.2
- C4-N6-C7: 96.1
- N6-C7-C8: 114.1
- N6-C7-C3: 87.9
- C8-C7-C3: 115.8
- C7-C8-F9: 109.0
- C7-C8-F10: 110.8
- F9-C8-F10: 107.1

c1cnc2c(c1)CCC2

bond: length (Å)
- C1:C2: 1.390
- C2:N3: 1.340
- N3:C4: 1.329
- C4:C5: 1.397
- C5:C6: 1.384
- C5-C7: 1.504
- C7-C8: 1.542
- C8-C9: 1.538
- C6:C1: 1.393
- C9-C4: 1.504

angle: value (degrees)
- C2-C1-C6: 119.3
- C1-C2-N3: 124.0
- C2-N3-C4: 115.8
- N3-C4-C5: 124.9
- N3-C4-C9: 124.5
- C5-C4-C9: 110.6
- C4-C5-C6: 118.6
- C4-C5-C7: 110.2
- C6-C5-C7: 131.1
- C5-C6-C1: 117.5
- C5-C7-C8: 102.7
- C7-C8-C9: 105.1
- C8-C9-C4: 102.6

CC(=O)Oc1cc(CO)nc(C(C)(C)C)n1

bond: length (Å)
- C1-C2: 1.496
- C2=O3: 1.196
- C2-O4: 1.370
- O4-C5: 1.376
- C5:C6: 1.386
- C6:C7: 1.385
- C7-C8: 1.508
- C8-O9: 1.401
- C7:N10: 1.335
- N10:C11: 1.334
- C11-C12: 1.517
- C12-C13: 1.524
- C12-C14: 1.532
- C12-C15: 1.532
- C11:N16: 1.337
- N16:C5: 1.318

angle: value (degrees)
- C1-C2-O3: 126.5
- C1-C2-O4: 109.4
- O3-C2-O4: 124.1
- C2-O4-C5: 120.3
- O4-C5-C6: 123.0
- O4-C5-N16: 113.1
- C6-C5-N16: 123.7
- C5-C6-C7: 115.1
- C6-C7-C8: 121.7
- C6-C7-N10: 122.3
- C8-C7-N10: 116.0
- C7-C8-O9: 112.2
- C7-N10-C11: 117.5
- N10-C11-C12: 119.2